A distorted molecule: calculated positions (Å) and forces (eV/Å, ±0.009); atoms in the order of the SMILES, hydrogens last

**CCc1ccc(ON=O)o1**

Energy above the relaxed shape: 4.331 eV

atom x y z Fx Fy Fz
C1 -0.858 -2.469 0.454 -2.649 -1.831 -1.650
C2 0.305 -1.661 0.618 4.452 0.762 5.130
C3 0.178 -0.142 0.438 1.379 -4.680 12.226
C4 0.178 0.919 1.497 -0.969 -1.080 -12.316
C5 0.021 2.018 0.423 0.776 0.659 7.193
C6 -0.057 1.418 -0.739 -1.165 12.032 -2.589
O7 -0.284 2.168 -1.851 -0.302 -1.331 -0.561
N8 1.085 2.476 -2.624 2.504 -5.559 9.922
O9 0.874 2.971 -3.530 -2.235 5.607 -10.090
O10 -0.014 0.225 -0.702 -0.413 -6.333 -7.176
H11 -0.732 -3.567 0.560 -0.023 0.802 0.925
H12 -1.761 -2.027 0.878 0.255 -0.462 0.905
H13 -1.161 -2.459 -0.551 -0.341 0.157 -2.008
H14 0.524 -1.837 1.843 -0.156 0.993 -2.868
H15 1.289 -2.114 0.224 -1.624 0.855 -0.077
H16 0.321 0.951 2.465 0.669 -0.151 4.429
H17 0.017 3.042 0.829 -0.157 -0.438 -1.393